Bond lengths and angles, calculated (isolated molecules, atoms numbered as in the SMILES, hydrogens last)

CO[C@@]1(Cl)C[C@@H](F)[C@@H](C(F)(F)F)[C@@H]2SCCC[C@@H]21:

bond: length (Å)
C1-O2: 1.422
O2-C3: 1.379
C3-Cl4: 1.838
C3-C5: 1.525
C5-C6: 1.518
C6-F7: 1.392
C6-C8: 1.529
C8-C9: 1.524
C9-F10: 1.343
C9-F11: 1.335
C9-F12: 1.333
C8-C13: 1.538
C13-S14: 1.822
S14-C15: 1.813
C15-C16: 1.517
C16-C17: 1.533
C17-C18: 1.536
C18-C3: 1.531
C18-C13: 1.536

angle: value (degrees)
C1-O2-C3: 117.7
O2-C3-Cl4: 108.9
O2-C3-C5: 114.9
O2-C3-C18: 105.5
Cl4-C3-C5: 106.3
Cl4-C3-C18: 109.2
C5-C3-C18: 111.9
C3-C5-C6: 112.9
C5-C6-F7: 109.5
C5-C6-C8: 112.4
F7-C6-C8: 108.8
C6-C8-C9: 110.7
C6-C8-C13: 109.2
C9-C8-C13: 113.6

C=C[C@@H](c1ccc(C(F)(F)F)cc1)[S@@](C)=O:

bond: length (Å)
C1=C2: 1.332
C2-C3: 1.497
C3-C4: 1.499
C4:C5: 1.395
C5:C6: 1.388
C6:C7: 1.390
C7-C8: 1.499
C8-F9: 1.338
C8-F10: 1.342
C8-F11: 1.337
C7:C12: 1.391
C12:C13: 1.388
C3-S14: 1.854
S14-C15: 1.795
S14=O16: 1.482
C13:C4: 1.397

angle: value (degrees)
C1-C2-C3: 123.3
C2-C3-C4: 114.0
C2-C3-S14: 106.0
C4-C3-S14: 112.0
C3-C4-C5: 119.8
C3-C4-C13: 121.1
C5-C4-C13: 119.1
C4-C5-C6: 120.9
C5-C6-C7: 119.5
C6-C7-C8: 119.8
C6-C7-C12: 120.3
C8-C7-C12: 119.8
C7-C8-F9: 112.0
C7-C8-F10: 111.6